Computed bond dissociation enthalpies (isolated molecules, 298.15 K, ±0.5 kcal/mol):

CS(=O)CC(O)(C#N)C1CCC1:

bond	radicals formed	bond dissociation enthalpy (kcal/mol)
O-H	CS(=O)CC([O])(C#N)C1CCC1 + hydrogen atom, [H]	111.2
C-C	CS(=O)C[C](O)C1CCC1 + [C]#N	109.5
C-H	[CH2]S(=O)CC(O)(C#N)C1CCC1 + hydrogen atom, [H]	101.2
C-H	CS(=O)CC(O)(C#N)[C]1CCC1 + hydrogen atom, [H]	100.9
C-H	CS(=O)CC(O)(C#N)C1C[CH]C1 + hydrogen atom, [H]	100.4
C-H	CS(=O)CC(O)(C#N)C1[CH]CC1 + hydrogen atom, [H]	100.3
C-H	CS(=O)[CH]C(O)(C#N)C1CCC1 + hydrogen atom, [H]	100.2
C-O	CS(=O)C[C](C#N)C1CCC1 + hydroxyl radical, [OH]	86.5
C-C	[CH2]S(C)=O + N#C[C](O)C1CCC1	78.9
C-C	CS(=O)C[C](O)C#N + [CH]1CCC1	76.8
C-S	C[S]=O + [CH2]C(O)(C#N)C1CCC1	57.6
C-S	methyl radical, [CH3] + N#CC(O)(C[S]=O)C1CCC1	56.0

c1csc(C2CCO2)c1:

bond	radicals formed	bond dissociation enthalpy (kcal/mol)
C-H	[c]1ccc(C2CCO2)s1 + hydrogen atom, [H]	117.4
C-H	[c]1ccsc1C1CCO1 + hydrogen atom, [H]	115.5
C-H	[c]1csc(C2CCO2)c1 + hydrogen atom, [H]	115.4
C-C	[c]1cccs1 + [CH]1CCO1	105.8
C-H	[CH]1COC1c1cccs1 + hydrogen atom, [H]	102.5
C-H	[CH]1CC(c2cccs2)O1 + hydrogen atom, [H]	95.9
C-H	c1csc([C]2CCO2)c1 + hydrogen atom, [H]	81.8